Computed conformers (gas phase, atoms numbered as in the SMILES, hydrogens last, ±0.4 kJ/mol):

O=C=C(C[C@H]1CO1)c1ccc(Cl)cc1

conformer	shape	energy above the lowest (kJ/mol)
1	C2-C3-C4-C5 -92°; C3-C4-C5-C6 -13°; C2-C3-C8-C9 -11°	0.00
2	C2-C3-C4-C5 -109°; C3-C4-C5-C6 -164°; C2-C3-C8-C9 180°	2.00
3	C2-C3-C4-C5 94°; C3-C4-C5-C6 -28°; C2-C3-C8-C9 15°	3.91
4	C2-C3-C4-C5 110°; C3-C4-C5-C6 99°; C2-C3-C8-C9 -25°	4.17

O=C=C(CC=O)CC(=O)O

conformer	shape	energy above the lowest (kJ/mol)
1	C2-C3-C4-C5 -118°; C3-C4-C5-O6 1°; C2-C3-C7-C8 -118°; C3-C7-C8-O9 -6°; C7-C8-O10-H16 179°	0.00
2	C2-C3-C4-C5 -111°; C3-C4-C5-O6 -118°; C2-C3-C7-C8 103°; C3-C7-C8-O9 -12°; C7-C8-O10-H16 180°	3.57
3	C2-C3-C4-C5 90°; C3-C4-C5-O6 -13°; C2-C3-C7-C8 -118°; C3-C7-C8-O9 -81°; C7-C8-O10-H16 -174°	5.68
4	C2-C3-C4-C5 -62°; C3-C4-C5-O6 125°; C2-C3-C7-C8 118°; C3-C7-C8-O9 3°; C7-C8-O10-H16 -179°	7.26